**Computed enthalpies of isomers (gas phase, 298.15 K)**

C11H13NO2 (±1 kJ/mol):

isomer,relative enthalpy (kJ/mol)
COC(=O)/C=N/Cc1ccc(C)cc1,0.0
COC(=O)/C=N\Cc1ccc(C)cc1,8.6

C8H16N2O (±2 kJ/mol):

isomer,relative enthalpy (kJ/mol)
CC(=O)[C@H]1CCC[C@@H](CN)N1,0.0
CC(=O)NC[C@H](N)CC1CC1,30.1
C=C[C@H](O/C=C\CN)N(C)C,204.0

C11H21NO4S (±3 kJ/mol):

isomer,relative enthalpy (kJ/mol)
COC(=O)CS(=O)(=O)C1(N)CCCCCCC1,0.0
CS(=O)(=O)[C@]12C[C@H]1[C@H](N)CCOC[C@@H]2CCO,138.5
CC(C)(C)[C@H]1CC[C@H](S(C)(=O)=O)[C@@H]([N+](=O)[O-])C1,200.0

C8H16O2Si (±2 kJ/mol):

isomer,relative enthalpy (kJ/mol)
CC(=O)C/C=C\O[Si](C)(C)C,0.0
C=CC[C@H](C(=O)O)[Si](C)(C)C,36.7
CCC(=O)/C=C(\O)[Si](C)(C)C,57.6
C=C[C@H](OC(C)=O)[Si](C)(C)C,83.2
O=C(O)C[C@@H]1CC[C@@H]([SiH3])CC1,87.2
C[Si](C)(C)/C=C/C(=O)CCO,112.3
COC(=O)[C@@H]1CC[C@@H]([SiH3])CC1,133.5
C[Si](C)(C)[C@H](C=O)/C=C/CO,138.4
C[Si](C)(C)CC(=O)C[C@H]1CO1,156.2
C=CCC[C@H](C)OC(=O)C[SiH3],183.5
C=C[C@H](OC(=O)C[SiH3])C(C)C,184.1
C=C[C@H](O/C=C\O)[Si](C)(C)C,224.5

C11H15NO2 (±3 kJ/mol):

isomer,relative enthalpy (kJ/mol)
CCOC(=O)c1cccc(N(C)C)c1,0.0
c1cc(O[C@H]2CC[C@@H]3COC[C@@H]32)c[nH]1,100.4
O/N=C/C1(Cc2ccoc2)CCCC1,216.5

C10H14O3 (±1 kJ/mol):

isomer,relative enthalpy (kJ/mol)
CC(=O)COC(=O)/C=C/C1CCC1,0.0
CC(=O)COC(=O)/C=C\C1CCC1,7.8